Calculated geometry (gas phase, Å, at the energy minimum)

30
C13H15NO
H 1.693 -0.438 2.948
H -3.780 1.776 -2.077
H -1.577 2.427 1.230
H -1.907 -0.258 -0.241
H 4.288 -4.226 2.511
C -1.315 1.410 0.965
H 0.944 2.260 -3.423
H 1.358 -2.877 1.293
O 3.331 -2.058 3.603
C -2.083 0.816 -0.177
N 1.752 -2.272 1.991
C -1.741 1.453 -1.506
H -0.855 3.010 -4.950
C 0.200 -0.515 1.429
C 2.797 -2.738 2.752
C -0.323 0.818 1.650
C -0.092 2.154 -3.132
H -3.153 0.943 0.003
C 3.206 -4.161 2.471
H 2.851 -4.524 1.509
H 2.800 -4.796 3.258
H -3.222 2.766 -4.267
C -0.410 1.601 -1.898
H 0.151 1.381 2.446
H 0.379 1.287 -1.226
C -2.744 1.880 -2.372
C -2.430 2.438 -3.608
C -1.102 2.575 -3.992
C 1.214 -1.003 2.161
H -0.233 -1.128 0.648

Structure: CC(=O)N/C=C/C=C\Cc1ccccc1

13
C3H7BOS
H 0.612 -1.118 -0.575
O -1.109 -1.433 1.282
H 1.916 1.541 1.811
H -2.424 -1.251 -0.219
H 0.801 0.172 1.600
S 0.488 1.920 -0.039
H 2.224 0.346 0.541
C -0.368 -0.772 -0.900
H -1.152 1.337 -1.823
H -0.630 -1.229 -1.855
B -0.429 0.805 -1.042
C -1.379 -1.194 0.129
C 1.450 0.877 1.089

Structure: CSBCC=O

32
C13H18O
C 2.049 -1.967 -2.150
H 1.883 -2.830 -1.504
H 4.189 -0.891 -0.812
H -1.533 -0.733 0.301
H -3.233 -1.961 0.659
C 2.335 0.511 -2.274
C -1.508 0.212 0.821
H 1.533 0.589 -3.011
H 3.277 0.389 -2.811
H 3.277 0.151 0.287
C -0.344 2.236 1.448
H -3.483 2.208 2.723
C 0.766 -0.526 -0.634
C -1.461 2.660 2.141
C -2.610 1.870 2.182
C -0.370 1.005 0.782
H 3.077 -1.603 0.361
H 1.248 -1.934 -2.890
O 0.769 0.676 0.119
C -3.866 -0.166 1.599
C -4.030 -1.411 1.141
H 2.989 -2.120 -2.680
H -0.046 -0.497 -1.369
C 2.105 -0.674 -1.341
C 3.229 -0.757 -0.312
H 0.554 2.835 1.396
H 2.375 1.444 -1.715
H -4.978 -1.914 1.248
H -4.705 0.320 2.084
C -2.641 0.642 1.528
H 0.600 -1.380 0.033
H -1.444 3.613 2.651

Structure: C=Cc1cccc(OCC(C)(C)C)c1

19
C6H11NO
H -1.267 -1.938 -1.845
H 2.748 -0.254 2.828
C -0.865 -0.306 -0.448
H 0.475 0.252 1.714
H -3.512 -1.254 -2.502
H 2.440 -0.191 -0.608
C -1.718 -1.043 -1.435
H -0.713 1.531 0.391
C 2.659 0.452 2.001
H -0.887 -0.820 0.517
N -1.310 1.038 -0.257
H 2.650 1.453 2.432
H -1.293 1.534 -1.139
C -2.944 -0.670 -1.793
H -3.403 0.214 -1.375
H 3.552 0.360 1.385
O 0.477 -0.419 -0.960
C 1.486 -0.129 -0.100
C 1.423 0.191 1.196

Structure: C=C[C@H](N)O/C=C/C